**Electron affinities of radicals, calculated (gas phase, 298.15 K, from a machine-learned potential, ±0.5 kcal/mol)**

radical	anion	electron affinity (kcal/mol)
CN(CC1CC1)C(=O)[CH]O	CN(CC1CC1)C(=O)[CH-]O	26.3
CN(CC1CC1)C(=O)[CH]Cc1ccccc1	CN(CC1CC1)C(=O)[CH-]Cc1ccccc1	39.6
CN(CC1CC1)C(=O)[CH]Cl	CN(CC1CC1)C(=O)[CH-]Cl	42.5
CN(CC1CC1)C(=O)[CH]CO	CN(CC1CC1)C(=O)[CH-]CO	43.2
CN(CC1CC1)C(=O)[CH]Br	CN(CC1CC1)C(=O)[CH-]Br	43.7
CN(CC(N)=O)C(=O)[CH]S	CN(CC(N)=O)C(=O)[CH-]S	44.0
CN([CH]C(N)=O)C(=O)CS	CN([CH-]C(N)=O)C(=O)CS	50.9
CN([CH]C(N)=O)C(=O)CS(C)(=O)=O	CN([CH-]C(N)=O)C(=O)CS(C)(=O)=O	51.5
CN(CC1CC1)C(=O)CC[O]	CN(CC1CC1)C(=O)CC[O-]	52.9
[CH2]S(=O)(=O)CC(=O)N(C)CC1CC1	[CH2-]S(=O)(=O)CC(=O)N(C)CC1CC1	55.6
CN([CH]C(N)=O)C(=O)C[N+](=O)[O-]	CN([CH-]C(N)=O)C(=O)C[N+](=O)[O-]	56.5
CN(CC1CC1)C(=O)C[O]	CN(CC1CC1)C(=O)C[O-]	57.4
CN(CC1CC1)C(=O)[CH]C#N	CN(CC1CC1)C(=O)[CH-]C#N	60.5
CN(CC1CC1)C(=O)[CH]C=O	CN(CC1CC1)C(=O)[CH-]C=O	61.6
[CH2]S(=O)(=O)CC(=O)N(C)CC(N)=O	[CH2-]S(=O)(=O)CC(=O)N(C)CC(N)=O	65.7
CN(CC1CC1)C(=O)[CH]C(=O)O	CN(CC1CC1)C(=O)[CH-]C(=O)O	66.5
CN(CC1CC1)C(=O)[CH]S(C)(=O)=O	CN(CC1CC1)C(=O)[CH-]S(C)(=O)=O	66.8
CN(CC(N)=O)C(=O)C[S]	CN(CC(N)=O)C(=O)C[S-]	69.0
CN(CC(N)=O)C(=O)[CH]S(C)(=O)=O	CN(CC(N)=O)C(=O)[CH-]S(C)(=O)=O	76.2
CN(CC([NH])=O)C(=O)CS	CN(CC([NH-])=O)C(=O)CS	81.4
CN(CC([NH])=O)C(=O)CS(C)(=O)=O	CN(CC([NH-])=O)C(=O)CS(C)(=O)=O	84.7
CN(CC([NH])=O)C(=O)C[N+](=O)[O-]	CN(CC([NH-])=O)C(=O)C[N+](=O)[O-]	86.0
CN(CC1CC1)C(=O)CC([O])=O	CN(CC1CC1)C(=O)CC(=O)[O-]	88.2